**Calculated conformers (gas phase, atoms numbered as in the SMILES, hydrogens last, machine-learned potential, ±0.4 kJ/mol)**

**O=C(C1CC1)[C@H]1C[C@H](O)CC[C@H]1OC(F)(F)F**

conformer: shape | ΔE (kJ/mol)
1: O1-C2-C3-C4 32°; O1-C2-C6-C7 139°; C7-C8-O9-H27 63°; C11-C12-O13-C14 -104°; C12-O13-C14-F15 179°; C2 on C6 equatorial; O9 on C8 axial; O13 on C12 axial | 0.00
2: O1-C2-C3-C4 -34°; O1-C2-C6-C7 -26°; C7-C8-O9-H27 70°; C11-C12-O13-C14 -136°; C12-O13-C14-F15 62°; C2 on C6 axial; O9 on C8 equatorial; O13 on C12 equatorial | 1.36
3: O1-C2-C3-C4 -24°; O1-C2-C6-C7 -129°; C7-C8-O9-H27 67°; C11-C12-O13-C14 -92°; C12-O13-C14-F15 -58°; C2 on C6 equatorial; O9 on C8 axial; O13 on C12 axial | 2.57
4: O1-C2-C3-C4 -35°; O1-C2-C6-C7 -35°; C7-C8-O9-H27 -65°; C11-C12-O13-C14 -137°; C12-O13-C14-F15 -57°; C2 on C6 axial; O9 on C8 equatorial; O13 on C12 equatorial | 4.07

**O=C(C1CC1)[C@H]1C[C@@H](O)CC[C@H]1OC(F)(F)F**

1: O1-C2-C3-C4 -36°; O1-C2-C6-C7 -10°; C7-C8-O9-H27 57°; C11-C12-O13-C14 -100°; C12-O13-C14-F15 56°; C2 on C6 equatorial; O9 on C8 equatorial; O13 on C12 axial | 0.00
2: O1-C2-C3-C4 -37°; O1-C2-C6-C7 -9°; C7-C8-O9-H27 178°; C11-C12-O13-C14 -98°; C12-O13-C14-F15 -62°; C2 on C6 equatorial; O9 on C8 equatorial; O13 on C12 axial | 1.71
3: O1-C2-C3-C4 -35°; O1-C2-C6-C7 141°; C7-C8-O9-H27 -59°; C11-C12-O13-C14 -105°; C12-O13-C14-F15 59°; C2 on C6 equatorial; O9 on C8 equatorial; O13 on C12 axial | 2.58
4: O1-C2-C3-C4 41°; O1-C2-C6-C7 -119°; C7-C8-O9-H27 169°; C11-C12-O13-C14 -109°; C12-O13-C14-F15 178°; C2 on C6 axial; O9 on C8 axial; O13 on C12 equatorial | 10.12

**O=C(C1CC1)[C@H]1C[C@@H](O)CC[C@@H]1OC(F)(F)F**

1: O1-C2-C3-C4 32°; O1-C2-C6-C7 -36°; C7-C8-O9-H27 -56°; C11-C12-O13-C14 105°; C12-O13-C14-F15 -178°; C2 on C6 equatorial; O9 on C8 equatorial; O13 on C12 equatorial | 0.00
2: O1-C2-C3-C4 26°; O1-C2-C6-C7 -89°; C7-C8-O9-H27 177°; C11-C12-O13-C14 94°; C12-O13-C14-F15 -179°; C2 on C6 equatorial; O9 on C8 equatorial; O13 on C12 equatorial | 0.93
3: O1-C2-C3-C4 29°; O1-C2-C6-C7 -84°; C7-C8-O9-H27 -60°; C11-C12-O13-C14 95°; C12-O13-C14-F15 -57°; C2 on C6 equatorial; O9 on C8 equatorial; O13 on C12 equatorial | 1.33
4: O1-C2-C3-C4 -33°; O1-C2-C6-C7 -23°; C7-C8-O9-H27 -26°; C11-C12-O13-C14 100°; C12-O13-C14-F15 63°; hydrogen bond O9-H···O1 1.98 Å | 5.45

**C=C[C@H]1CC[C@H]1c1ccc(N)cc1**

1: C1-C2-C3-C4 129°; C5-C6-C7-C8 161°; C9-C10-N11-H25 156° | 0.00
2: C1-C2-C3-C4 128°; C5-C6-C7-C8 14°; C9-C10-N11-H25 -28° | 0.03
3: C1-C2-C3-C4 130°; C5-C6-C7-C8 166°; C9-C10-N11-H25 -156° | 0.05
4: C1-C2-C3-C4 10°; C5-C6-C7-C8 -159°; C9-C10-N11-H25 157° | 2.34